Conformers of c1cc2c(o1)CCCCO2, computed (gas phase, atoms numbered as in the SMILES, hydrogens last, machine-learned potential, ±0.4 kJ/mol):

conformer,shape,ΔE (kJ/mol)
1,differs in other angles,0.0
2,differs in other angles,6.2